Relaxed molecules, calculated positions (Å). Atoms in the order of the SMILES, hydrogens last

C1: at (-1.185, 2.915, -0.970)
O2: at (-0.150, 2.002, -0.692)
C3: at (0.082, 1.132, -1.773)
C4: at (1.108, 0.114, -1.353)
O5: at (0.553, -0.760, -0.379)
P6: at (1.169, -0.726, 1.140)
O7: at (1.803, -2.189, 1.290)
C8: at (1.042, -3.373, 1.031)
O9: at (-0.219, -1.014, 1.932)
C10: at (-1.170, 0.046, 1.952)
H11: at (-2.130, 2.395, -1.157)
H12: at (-0.947, 3.532, -1.842)
H13: at (-1.295, 3.557, -0.100)
H14: at (0.450, 1.690, -2.644)
H15: at (-0.846, 0.622, -2.059)
H16: at (1.986, 0.628, -0.953)
H17: at (1.413, -0.480, -2.214)
H18: at (0.322, -3.535, 1.828)
H19: at (1.749, -4.195, 0.993)
H20: at (0.520, -3.289, 0.079)
H21: at (-1.665, 0.128, 0.986)
H22: at (-1.896, -0.193, 2.722)
H23: at (-0.691, 0.999, 2.183)

Bonds of each atom but hydrogen, with their lengths:
C1: O2 1.408, H11 1.095, H12 1.094, H13 1.087
O2: C1 1.408, C3 1.407
C3: O2 1.407, C4 1.505, H14 1.098, H15 1.097
C4: C3 1.505, O5 1.421, H16 1.093, H17 1.090
O5: C4 1.421, P6 1.640
P6: O5 1.640, O7 1.602, O9 1.624
O7: P6 1.602, C8 1.431
C8: O7 1.431, H18 1.086, H19 1.085, H20 1.089
O9: P6 1.624, C10 1.424
C10: O9 1.424, H21 1.089, H22 1.085, H23 1.091

SMILES: COCCOP(OC)OC


C1: at (2.094, -0.310, -2.238)
C2: at (1.466, -1.210, -1.486)
C3: at (0.026, -1.088, -1.124)
O4: at (-0.610, -2.274, -1.421)
C5: at (-2.017, -2.207, -1.245)
O6: at (-0.111, -0.863, 0.288)
C7: at (-0.042, 0.425, 0.685)
C8: at (-0.034, 0.786, 1.973)
B9: at (0.015, 2.279, 2.356)
O10: at (0.033, 2.725, 3.653)
O11: at (0.046, 3.230, 1.373)
H12: at (1.570, 0.547, -2.639)
H13: at (3.143, -0.404, -2.473)
H14: at (1.976, -2.072, -1.076)
H15: at (-0.444, -0.242, -1.644)
H16: at (-2.412, -3.170, -1.552)
H17: at (-2.273, -2.017, -0.204)
H18: at (-2.444, -1.422, -1.875)
H19: at (-0.004, 1.166, -0.108)
H20: at (-0.059, -0.005, 2.715)
H21: at (0.005, 2.015, 4.293)
H22: at (0.078, 4.112, 1.747)

Bonds of each atom but hydrogen, with their lengths:
C1: C2 1.330, H12 1.082, H13 1.079
C2: C1 1.330, C3 1.490, H14 1.082
C3: C2 1.490, O4 1.378, O6 1.436, H15 1.099
O4: C3 1.378, C5 1.420
C5: O4 1.420, H16 1.085, H17 1.089, H18 1.093
O6: C3 1.436, C7 1.350
C7: O6 1.350, C8 1.338, H19 1.086
C8: C7 1.338, B9 1.542, H20 1.085
B9: C8 1.542, O10 1.372, O11 1.368
O10: B9 1.372, H21 0.956
O11: B9 1.368, H22 0.959

Double bonds: C1=C2, C7=C8

C3 [C@@H]: H15, O4, O6 clockwise seen from C2
C7=C8 E: O6 and B9 on opposite sides

SMILES: C=C[C@@H](OC)O/C=C/B(O)O


C1: at (0.836, -0.091, -2.219)
S2: at (0.120, 1.052, -1.020)
C3: at (-0.349, -0.118, 0.298)
C4: at (0.568, 0.035, 1.504)
N5: at (1.952, -0.232, 1.130)
C6: at (-1.804, 0.091, 0.693)
S7: at (-2.994, -0.374, -0.589)
H8: at (0.080, -0.787, -2.575)
H9: at (1.197, 0.507, -3.053)
H10: at (1.666, -0.635, -1.775)
H11: at (-0.223, -1.117, -0.118)
H12: at (0.270, -0.702, 2.254)
H13: at (0.413, 1.029, 1.943)
H14: at (2.541, -0.237, 1.952)
H15: at (2.281, 0.519, 0.535)
H16: at (-1.979, 1.123, 0.996)
H17: at (-2.044, -0.547, 1.545)
H18: at (-2.529, 0.485, -1.505)

Bonds of each atom but hydrogen, with their lengths:
C1: S2 1.805, H8 1.088, H9 1.088, H10 1.087
S2: C1 1.805, C3 1.824
C3: S2 1.824, C4 1.523, C6 1.522, H11 1.089
C4: C3 1.523, N5 1.458, H12 1.093, H13 1.098
N5: C4 1.458, H14 1.011, H15 1.013
C6: C3 1.522, S7 1.810, H16 1.090, H17 1.091
S7: C6 1.810, H18 1.339

C3 [C@@H]: H11, C4, C6 clockwise seen from S2

SMILES: CS[C@@H](CN)CS


C1: at (0.594, 3.709, 0.846)
C2: at (0.753, 2.430, 0.494)
C3: at (1.031, 1.384, 1.470)
C4: at (1.249, 0.069, 1.311)
C5: at (1.281, -0.776, 0.070)
C6: at (0.066, -1.672, -0.006)
C7: at (-1.204, -1.117, -0.168)
C8: at (-2.328, -1.929, -0.243)
C9: at (-2.199, -3.313, -0.151)
C10: at (-0.940, -3.874, 0.015)
C11: at (0.185, -3.056, 0.088)
O12: at (0.655, 1.951, -0.808)
C13: at (0.369, 2.782, -1.828)
F14: at (0.342, 2.051, -2.929)
F15: at (1.279, 3.741, -1.985)
F16: at (-0.817, 3.374, -1.693)
H17: at (0.689, 3.958, 1.890)
H18: at (0.379, 4.501, 0.150)
H19: at (1.048, 1.766, 2.482)
H20: at (1.400, -0.489, 2.228)
H21: at (2.174, -1.404, 0.110)
H22: at (1.347, -0.166, -0.824)
H23: at (-1.309, -0.041, -0.236)
H24: at (-3.305, -1.485, -0.374)
H25: at (-3.073, -3.944, -0.211)
H26: at (-0.830, -4.947, 0.088)
H27: at (1.165, -3.499, 0.212)

Bonds of each atom but hydrogen, with their lengths:
C1: C2 1.336, H17 1.077, H18 1.076
C2: C1 1.336, C3 1.457, O12 1.391
C3: C2 1.457, C4 1.342, H19 1.082
C4: C3 1.342, C5 1.502, H20 1.084
C5: C4 1.502, C6 1.512, H21 1.092, H22 1.084
C6: C5 1.512, C7 1.395, C11 1.392
C7: C6 1.395, C8 1.389, H23 1.083
C8: C7 1.389, C9 1.393, H24 1.081
C9: C8 1.393, C10 1.388, H25 1.080
C10: C9 1.388, C11 1.393, H26 1.081
C11: C6 1.392, C10 1.393, H27 1.083
O12: C2 1.391, C13 1.346
C13: O12 1.346, F14 1.322, F15 1.331, F16 1.332
F14: C13 1.322
F15: C13 1.331
F16: C13 1.332

Double bonds: C1=C2, C3=C4
Aromatic bonds: C6:C7, C6:C11, C7:C8, C8:C9, C9:C10, C10:C11

C3=C4 Z: C2 and C5 on the same side

SMILES: C=C(/C=C\Cc1ccccc1)OC(F)(F)F


C1: at (-2.522, 1.036, 0.704)
C2: at (-2.010, -0.266, 0.171)
O3: at (-2.172, -0.679, -0.951)
O4: at (-1.329, -0.940, 1.118)
C5: at (-0.842, -2.241, 0.739)
C6: at (0.419, -2.201, -0.099)
C7: at (1.646, -1.600, 0.582)
C8: at (1.581, -0.105, 0.808)
O9: at (1.251, 0.495, -0.474)
S10: at (1.268, 2.072, -0.530)
C11: at (0.446, 2.243, -2.069)
O12: at (0.445, 2.583, 0.521)
O13: at (2.610, 2.534, -0.638)
H14: at (-3.180, 1.489, -0.030)
H15: at (-1.682, 1.697, 0.909)
H16: at (-3.056, 0.868, 1.637)
H17: at (-0.663, -2.741, 1.690)
H18: at (-1.631, -2.760, 0.200)
H19: at (0.646, -3.237, -0.361)
H20: at (0.214, -1.681, -1.032)
H21: at (2.525, -1.816, -0.027)
H22: at (1.809, -2.069, 1.555)
H23: at (0.808, 0.175, 1.518)
H24: at (2.544, 0.285, 1.136)
H25: at (1.044, 1.761, -2.835)
H26: at (-0.537, 1.788, -1.992)
H27: at (0.370, 3.310, -2.258)

Bonds of each atom but hydrogen, with their lengths:
C1: C2 1.497, H14 1.085, H15 1.088, H16 1.088
C2: C1 1.497, O3 1.207, O4 1.347
O3: C2 1.207
O4: C2 1.347, C5 1.440
C5: O4 1.440, C6 1.515, H17 1.089, H18 1.087
C6: C5 1.515, C7 1.527, H19 1.092, H20 1.088
C7: C6 1.527, C8 1.513, H21 1.091, H22 1.092
C8: C7 1.513, O9 1.453, H23 1.086, H24 1.090
O9: C8 1.453, S10 1.578
S10: O9 1.578, C11 1.753, O12 1.429, O13 1.423
C11: S10 1.753, H25 1.085, H26 1.086, H27 1.086
O12: S10 1.429
O13: S10 1.423

Double bonds: C2=O3, S10=O12, S10=O13

SMILES: CC(=O)OCCCCOS(C)(=O)=O


C1: at (0.154, -1.227, 3.942)
S2: at (-0.782, 0.243, 3.468)
C3: at (-1.060, -0.093, 1.770)
C4: at (-0.565, 0.738, 0.833)
N5: at (-0.859, 0.733, -0.511)
C6: at (-1.652, -0.364, -1.025)
C7: at (0.152, 1.263, -1.403)
C8: at (1.250, 0.286, -1.721)
C9: at (1.948, 0.330, -3.003)
O10: at (0.955, -0.668, -2.747)
H11: at (1.102, -1.266, 3.411)
H12: at (-0.422, -2.127, 3.740)
H13: at (0.339, -1.158, 5.013)
H14: at (-1.716, -0.915, 1.521)
H15: at (0.097, 1.539, 1.143)
H16: at (-2.597, -0.408, -0.483)
H17: at (-1.853, -0.190, -2.079)
H18: at (-1.145, -1.330, -0.927)
H19: at (-0.324, 1.567, -2.337)
H20: at (0.583, 2.151, -0.936)
H21: at (1.767, -0.139, -0.866)
H22: at (1.662, 1.079, -3.731)
H23: at (2.962, -0.043, -3.074)

Bonds of each atom but hydrogen, with their lengths:
C1: S2 1.806, H11 1.087, H12 1.087, H13 1.089
S2: C1 1.806, C3 1.753
C3: S2 1.753, C4 1.347, H14 1.081
C4: C3 1.347, N5 1.376, H15 1.084
N5: C4 1.376, C6 1.448, C7 1.449
C6: N5 1.448, H16 1.090, H17 1.087, H18 1.095
C7: N5 1.449, C8 1.504, H19 1.091, H20 1.092
C8: C7 1.504, C9 1.460, O10 1.432, H21 1.086
C9: C8 1.460, O10 1.431, H22 1.083, H23 1.083
O10: C8 1.432, C9 1.431

Double bond: C3=C4

C3=C4 E: S2 and N5 on opposite sides

SMILES: CS/C=C/N(C)C[C@@H]1CO1


C1: at (-0.144, -0.277, 4.707)
C2: at (-1.025, -0.168, 3.716)
C3: at (-0.700, -0.417, 2.270)
C4: at (-1.468, -1.629, 1.797)
C5: at (-2.453, -1.607, 0.904)
N6: at (-1.007, 0.777, 1.503)
C7: at (-0.398, 1.000, 0.281)
C8: at (0.230, 0.083, -0.476)
C9: at (0.821, 0.352, -1.789)
C10: at (1.068, 1.644, -2.275)
C11: at (1.614, 1.850, -3.534)
C12: at (1.927, 0.750, -4.314)
F13: at (2.460, 0.948, -5.534)
C14: at (1.720, -0.540, -3.870)
C15: at (1.168, -0.728, -2.608)
H16: at (0.886, -0.543, 4.514)
H17: at (-0.432, -0.111, 5.735)
H18: at (-2.059, 0.090, 3.924)
H19: at (0.373, -0.642, 2.192)
H20: at (-1.172, -2.560, 2.266)
H21: at (-2.749, -0.684, 0.426)
H22: at (-2.970, -2.513, 0.628)
H23: at (-1.088, 1.605, 2.068)
H24: at (-0.505, 2.020, -0.067)
H25: at (0.273, -0.944, -0.139)
H26: at (0.847, 2.505, -1.661)
H27: at (1.805, 2.844, -3.910)
H28: at (1.984, -1.375, -4.502)
H29: at (0.993, -1.733, -2.252)

Bonds of each atom but hydrogen, with their lengths:
C1: C2 1.330, H16 1.081, H17 1.080
C2: C1 1.330, C3 1.503, H18 1.086
C3: C2 1.503, C4 1.511, N6 1.452, H19 1.099
C4: C3 1.511, C5 1.330, H20 1.084
C5: C4 1.330, H21 1.081, H22 1.079
N6: C3 1.452, C7 1.383, H23 1.006
C7: N6 1.383, C8 1.345, H24 1.083
C8: C7 1.345, C9 1.465, H25 1.082
C9: C8 1.465, C10 1.402, C15 1.399
C10: C9 1.402, C11 1.388, H26 1.080
C11: C10 1.388, C12 1.384, H27 1.080
C12: C11 1.384, F13 1.346, C14 1.380
F13: C12 1.346
C14: C12 1.380, C15 1.390, H28 1.080
C15: C9 1.399, C14 1.390, H29 1.080

Double bonds: C1=C2, C4=C5, C7=C8
Aromatic bonds: C9:C10, C9:C15, C10:C11, C11:C12, C12:C14, C14:C15

C7=C8 E: N6 and C9 on opposite sides

SMILES: C=CC(C=C)N/C=C/c1ccc(F)cc1


C1: at (-0.763, 3.419, -2.004)
C2: at (0.057, 2.741, -1.437)
C3: at (1.034, 1.890, -0.751)
C4: at (0.434, 0.578, -0.302)
C5: at (0.384, 0.311, 1.014)
N6: at (-0.178, -0.812, 1.639)
C7: at (0.038, -0.825, 3.074)
C8: at (-1.572, -1.081, 1.317)
C9: at (-0.032, -0.320, -1.387)
C10: at (1.014, -0.929, -2.289)
C11: at (0.252, -1.793, -1.327)
H12: at (-1.480, 4.027, -2.496)
H13: at (1.438, 2.433, 0.103)
H14: at (1.861, 1.700, -1.440)
H15: at (0.847, 1.022, 1.693)
H16: at (1.094, -0.683, 3.291)
H17: at (-0.266, -1.790, 3.474)
H18: at (-0.536, -0.042, 3.589)
H19: at (-2.236, -0.314, 1.737)
H20: at (-1.851, -2.047, 1.733)
H21: at (-1.713, -1.114, 0.243)
H22: at (-0.945, -0.019, -1.888)
H23: at (0.790, -1.011, -3.342)
H24: at (2.048, -0.720, -2.056)
H25: at (-0.488, -2.468, -1.733)
H26: at (0.767, -2.149, -0.449)

Bonds of each atom but hydrogen, with their lengths:
C1: C2 1.206, H12 1.061
C2: C1 1.206, C3 1.466
C3: C2 1.466, C4 1.511, H13 1.090, H14 1.093
C4: C3 1.511, C5 1.344, C9 1.484
C5: C4 1.344, N6 1.403, H15 1.087
N6: C5 1.403, C7 1.451, C8 1.456
C7: N6 1.451, H16 1.087, H17 1.088, H18 1.099
C8: N6 1.456, H19 1.098, H20 1.088, H21 1.084
C9: C4 1.484, C10 1.510, C11 1.501, H22 1.084
C10: C9 1.510, C11 1.501, H23 1.080, H24 1.080
C11: C9 1.501, C10 1.501, H25 1.081, H26 1.078

Double bond: C4=C5
Triple bond: C1#C2

C4=C5 Z: C9 and N6 on the same side

SMILES: C#CC/C(=C/N(C)C)C1CC1